Computed enthalpies of homolysis of 2-pyridone, O=c1cccc[nH]1 (gas phase, 298.15 K, machine-learned potential, ±0.4 kcal/mol)

bond: radicals formed | enthalpy of homolysis (kcal/mol)
C-H: O=c1cc[c]c[nH]1 + hydrogen atom, [H] | 116.8
C-H: O=c1[c]ccc[nH]1 + hydrogen atom, [H] | 115.9
C-H: O=c1ccc[c][nH]1 + hydrogen atom, [H] | 113.1
C-H: O=c1c[c]cc[nH]1 + hydrogen atom, [H] | 111.1
N-H: O=C1C=CC=C[N]1 + hydrogen atom, [H] | 96.4